## Conformers, computed (gas phase, atoms numbered as in the SMILES, hydrogens last, ±0.1 kcal/mol)

### C[C@@H](O)[C@H](O)c1ccc([N+](=O)[O-])cc1

{"conformer": "1", "shape": "C1-C2-O3-H19 172°; C1-C2-C4-O5 -176°; C2-C4-O5-H21 172°; C2-C4-C6-C7 76°; C8-C9-N10-O11 179°; hydrogen bond O3-H···O5 2.20 Å", "delta_e_kcal_per_mol": 0.00}
{"conformer": "2", "shape": "C1-C2-O3-H19 -66°; C1-C2-C4-O5 -176°; C2-C4-O5-H21 44°; C2-C4-C6-C7 83°; C8-C9-N10-O11 -1°; hydrogen bond O5-H···O3 2.12 Å", "delta_e_kcal_per_mol": 0.35}
{"conformer": "3", "shape": "C1-C2-O3-H19 -170°; C1-C2-C4-O5 -64°; C2-C4-O5-H21 -34°; C2-C4-C6-C7 105°; C8-C9-N10-O11 178°; hydrogen bond O5-H···O3 2.18 Å", "delta_e_kcal_per_mol": 0.76}
{"conformer": "4", "shape": "C1-C2-O3-H19 47°; C1-C2-C4-O5 61°; C2-C4-O5-H21 169°; C2-C4-C6-C7 -85°; C8-C9-N10-O11 179°", "delta_e_kcal_per_mol": 1.97}

### CCO[C@@]1(C)C[C@@]2(F)CCN[C@@](Cl)(CN)[C@@]2(OC(F)(F)F)C1

{"conformer": "1", "shape": "C1-C2-O3-C4 -115°; C2-O3-C4-C5 65°; N11-C12-C14-N15 -52°; C12-C14-N15-H40 166°; C12-C16-O17-C18 65°; C6 on C7 equatorial; F8 on C7 axial; Cl13 on C12 axial; C14 on C12 equatorial; O17 on C16 equatorial; C22 on C16 axial; hydrogen bond N11-H···N15 2.20 Å", "delta_e_kcal_per_mol": 0.00}
{"conformer": "2", "shape": "C1-C2-O3-C4 -69°; C2-O3-C4-C5 -38°; N11-C12-C14-N15 -54°; C12-C14-N15-H40 165°; C12-C16-O17-C18 -59°; C6 on C7 equatorial; F8 on C7 axial; Cl13 on C12 axial; C14 on C12 equatorial; O17 on C16 equatorial; C22 on C16 axial", "delta_e_kcal_per_mol": 3.85}
{"conformer": "3", "shape": "C1-C2-O3-C4 172°; C2-O3-C4-C5 60°; N11-C12-C14-N15 -53°; C12-C14-N15-H40 -75°; C12-C16-O17-C18 -96°; hydrogen bond N11-H···N15 2.25 Å", "delta_e_kcal_per_mol": 5.22}
{"conformer": "4", "shape": "C1-C2-O3-C4 167°; C2-O3-C4-C5 59°; N11-C12-C14-N15 56°; C12-C14-N15-H40 179°; C12-C16-O17-C18 -108°; C6 on C7 equatorial; F8 on C7 axial; Cl13 on C12 axial; C14 on C12 equatorial; O17 on C16 equatorial; C22 on C16 axial", "delta_e_kcal_per_mol": 5.38}
{"conformer": "5", "shape": "C1-C2-O3-C4 110°; C2-O3-C4-C5 -59°; N11-C12-C14-N15 55°; C12-C14-N15-H40 -144°; C12-C16-O17-C18 63°; C6 on C7 equatorial; F8 on C7 axial; Cl13 on C12 axial; C14 on C12 equatorial; O17 on C16 equatorial; C22 on C16 axial; hydrogen bond N11-H···N15 2.28 Å", "delta_e_kcal_per_mol": 6.35}

### CCO[C@@]1(C)C[C@@]2(F)CCN[C@@](Cl)(CN)[C@]2(OC(F)(F)F)C1

{"conformer": "1", "shape": "C1-C2-O3-C4 169°; C2-O3-C4-C5 53°; N11-C12-C14-N15 -53°; C12-C14-N15-H40 -76°; C12-C16-O17-C18 78°; C6 on C7 equatorial; F8 on C7 axial; Cl13 on C12 axial; C14 on C12 equatorial; O17 on C16 axial; C22 on C16 equatorial", "delta_e_kcal_per_mol": 0.00}
{"conformer": "2", "shape": "C1-C2-O3-C4 -166°; C2-O3-C4-C5 -59°; N11-C12-C14-N15 -61°; C12-C14-N15-H40 52°; C12-C16-O17-C18 -94°; C6 on C7 equatorial; F8 on C7 axial; Cl13 on C12 axial; C14 on C12 equatorial; O17 on C16 axial; C22 on C16 equatorial", "delta_e_kcal_per_mol": 0.88}
{"conformer": "3", "shape": "C1-C2-O3-C4 167°; C2-O3-C4-C5 53°; N11-C12-C14-N15 -61°; C12-C14-N15-H40 51°; C12-C16-O17-C18 -106°; C6 on C7 equatorial; F8 on C7 axial; Cl13 on C12 axial; C14 on C12 equatorial; O17 on C16 axial; C22 on C16 equatorial", "delta_e_kcal_per_mol": 1.17}
{"conformer": "4", "shape": "C1-C2-O3-C4 -165°; C2-O3-C4-C5 -58°; N11-C12-C14-N15 -178°; C12-C14-N15-H40 -167°; C12-C16-O17-C18 78°; C6 on C7 equatorial; F8 on C7 axial; Cl13 on C12 axial; C14 on C12 equatorial; O17 on C16 axial; C22 on C16 equatorial", "delta_e_kcal_per_mol": 2.68}
{"conformer": "5", "shape": "C1-C2-O3-C4 178°; C2-O3-C4-C5 175°; N11-C12-C14-N15 -179°; C12-C14-N15-H40 73°; C12-C16-O17-C18 77°; C6 on C7 equatorial; F8 on C7 axial; Cl13 on C12 axial; C14 on C12 equatorial; O17 on C16 axial; C22 on C16 equatorial", "delta_e_kcal_per_mol": 3.30}

### OCC/C=C/C=N/Oc1ccccc1

{"conformer": "1", "shape": "H15-O1-C2-C3 54°; O1-C2-C3-C4 -65°; C2-C3-C4-C5 107°; C4-C5-C6-N7 -179°; C6-N7-O8-C9 -180°", "delta_e_kcal_per_mol": 0.00}
{"conformer": "2", "shape": "H15-O1-C2-C3 176°; O1-C2-C3-C4 -63°; C2-C3-C4-C5 -121°; C4-C5-C6-N7 -180°; C6-N7-O8-C9 180°", "delta_e_kcal_per_mol": 0.53}
{"conformer": "3", "shape": "H15-O1-C2-C3 178°; O1-C2-C3-C4 176°; C2-C3-C4-C5 116°; C4-C5-C6-N7 180°; C6-N7-O8-C9 180°", "delta_e_kcal_per_mol": 1.00}
{"conformer": "4", "shape": "H15-O1-C2-C3 67°; O1-C2-C3-C4 175°; C2-C3-C4-C5 117°; C4-C5-C6-N7 -180°; C6-N7-O8-C9 -179°", "delta_e_kcal_per_mol": 1.14}
{"conformer": "5", "shape": "H15-O1-C2-C3 -78°; O1-C2-C3-C4 62°; C2-C3-C4-C5 113°; C4-C5-C6-N7 -180°; C6-N7-O8-C9 -180°", "delta_e_kcal_per_mol": 1.18}

### OCC/C=C/C=N\Oc1ccccc1

{"conformer": "1", "shape": "H15-O1-C2-C3 55°; O1-C2-C3-C4 -66°; C2-C3-C4-C5 106°; C4-C5-C6-N7 179°; C6-N7-O8-C9 -179°", "delta_e_kcal_per_mol": 0.00}
{"conformer": "2", "shape": "H15-O1-C2-C3 -70°; O1-C2-C3-C4 -61°; C2-C3-C4-C5 -126°; C4-C5-C6-N7 179°; C6-N7-O8-C9 -180°", "delta_e_kcal_per_mol": 0.90}
{"conformer": "3", "shape": "H15-O1-C2-C3 58°; O1-C2-C3-C4 -67°; C2-C3-C4-C5 -12°; C4-C5-C6-N7 -178°; C6-N7-O8-C9 -179°", "delta_e_kcal_per_mol": 0.95}
{"conformer": "4", "shape": "H15-O1-C2-C3 66°; O1-C2-C3-C4 175°; C2-C3-C4-C5 116°; C4-C5-C6-N7 180°; C6-N7-O8-C9 180°", "delta_e_kcal_per_mol": 1.09}
{"conformer": "5", "shape": "H15-O1-C2-C3 -78°; O1-C2-C3-C4 62°; C2-C3-C4-C5 112°; C4-C5-C6-N7 179°; C6-N7-O8-C9 179°", "delta_e_kcal_per_mol": 1.16}

### OCC/C=C\C=N/Oc1ccccc1

{"conformer": "1", "shape": "H15-O1-C2-C3 -61°; O1-C2-C3-C4 65°; C2-C3-C4-C5 -98°; C4-C5-C6-N7 -176°; C6-N7-O8-C9 180°", "delta_e_kcal_per_mol": 0.00}
{"conformer": "2", "shape": "H15-O1-C2-C3 -175°; O1-C2-C3-C4 62°; C2-C3-C4-C5 120°; C4-C5-C6-N7 -179°; C6-N7-O8-C9 180°", "delta_e_kcal_per_mol": 1.11}
{"conformer": "3", "shape": "H15-O1-C2-C3 171°; O1-C2-C3-C4 -70°; C2-C3-C4-C5 93°; C4-C5-C6-N7 176°; C6-N7-O8-C9 175°", "delta_e_kcal_per_mol": 1.18}
{"conformer": "4", "shape": "H15-O1-C2-C3 -179°; O1-C2-C3-C4 -177°; C2-C3-C4-C5 -93°; C4-C5-C6-N7 176°; C6-N7-O8-C9 -179°", "delta_e_kcal_per_mol": 1.32}
{"conformer": "5", "shape": "H15-O1-C2-C3 75°; O1-C2-C3-C4 -60°; C2-C3-C4-C5 -98°; C4-C5-C6-N7 178°; C6-N7-O8-C9 176°", "delta_e_kcal_per_mol": 1.50}